Bond lengths and angles, computed (gas phase, atoms numbered as in the SMILES, hydrogens last)

O=C(O)[C@H](CB(O)O)OC(F)(F)F

| bond | length (Å) |
| --- | --- |
| O1=C2 | 1.204 |
| C2-O3 | 1.337 |
| C2-C4 | 1.519 |
| C4-C5 | 1.520 |
| C5-B6 | 1.593 |
| B6-O7 | 1.362 |
| B6-O8 | 1.353 |
| C4-O9 | 1.432 |
| O9-C10 | 1.343 |
| C10-F11 | 1.338 |
| C10-F12 | 1.315 |
| C10-F13 | 1.337 |

| angle | value (degrees) |
| --- | --- |
| O1-C2-O3 | 123.7 |
| O1-C2-C4 | 125.1 |
| O3-C2-C4 | 111.1 |
| C2-C4-C5 | 110.5 |
| C2-C4-O9 | 109.5 |
| C5-C4-O9 | 107.2 |
| C4-C5-B6 | 117.2 |
| C5-B6-O7 | 114.9 |
| C5-B6-O8 | 126.4 |
| O7-B6-O8 | 118.7 |
| C4-O9-C10 | 115.0 |
| O9-C10-F11 | 112.4 |
| O9-C10-F12 | 108.5 |
| O9-C10-F13 | 112.1 |

C[C@H](c1ccncn1)C1CCCCC1

| bond | length (Å) |
| --- | --- |
| C1-C2 | 1.530 |
| C2-C3 | 1.506 |
| C3:C4 | 1.391 |
| C4:C5 | 1.385 |
| C5:N6 | 1.335 |
| N6:C7 | 1.333 |
| C7:N8 | 1.331 |
| C2-C9 | 1.537 |
| C9-C10 | 1.528 |
| C10-C11 | 1.526 |
| C11-C12 | 1.523 |
| C12-C13 | 1.523 |
| C13-C14 | 1.525 |
| N8:C3 | 1.340 |
| C14-C9 | 1.530 |

| angle | value (degrees) |
| --- | --- |
| C1-C2-C3 | 108.7 |
| C1-C2-C9 | 113.0 |
| C3-C2-C9 | 110.6 |
| C2-C3-C4 | 122.5 |
| C2-C3-N8 | 116.9 |
| C4-C3-N8 | 120.6 |
| C3-C4-C5 | 117.5 |
| C4-C5-N6 | 122.5 |
| C5-N6-C7 | 115.2 |
| N6-C7-N8 | 127.5 |
| C7-N8-C3 | 116.7 |
| C2-C9-C10 | 112.0 |
| C2-C9-C14 | 110.9 |
| C10-C9-C14 | 109.9 |

CS(=O)(=O)[C@]12CN[C@@H]1SCS2

| bond | length (Å) |
| --- | --- |
| C1-S2 | 1.765 |
| S2=O3 | 1.439 |
| S2=O4 | 1.434 |
| S2-C5 | 1.826 |
| C5-C6 | 1.568 |
| C6-N7 | 1.511 |
| N7-C8 | 1.483 |
| C8-S9 | 1.800 |
| S9-C10 | 1.832 |
| C10-S11 | 1.874 |
| C8-C5 | 1.515 |
| S11-C5 | 1.788 |

| angle | value (degrees) |
| --- | --- |
| C1-S2-O3 | 107.6 |
| C1-S2-O4 | 107.5 |
| C1-S2-C5 | 109.3 |
| O3-S2-O4 | 119.2 |
| O3-S2-C5 | 108.9 |
| O4-S2-C5 | 104.1 |
| S2-C5-C6 | 103.5 |
| S2-C5-C8 | 119.1 |
| S2-C5-S11 | 110.5 |
| C6-C5-C8 | 81.9 |
| C6-C5-S11 | 134.7 |
| C8-C5-S11 | 105.5 |
| C5-C6-N7 | 89.8 |
| C6-N7-C8 | 84.9 |

FC(F)(F)[C@H]1CCc2cc3c[nH]nc3cc21

| bond | length (Å) |
| --- | --- |
| F1-C2 | 1.337 |
| C2-F3 | 1.340 |
| C2-F4 | 1.341 |
| C2-C5 | 1.512 |
| C5-C6 | 1.542 |
| C6-C7 | 1.538 |
| C7-C8 | 1.507 |
| C8:C9 | 1.365 |
| C9:C10 | 1.419 |
| C10:C11 | 1.391 |
| C11:N12 | 1.348 |
| N12:N13 | 1.339 |
| N13:C14 | 1.345 |
| C14:C15 | 1.417 |
| C15:C16 | 1.365 |
| C16-C5 | 1.511 |
| C16:C8 | 1.432 |
| C14:C10 | 1.428 |

| angle | value (degrees) |
| --- | --- |
| F1-C2-F3 | 107.3 |
| F1-C2-F4 | 106.9 |
| F1-C2-C5 | 111.8 |
| F3-C2-F4 | 106.9 |
| F3-C2-C5 | 112.4 |
| F4-C2-C5 | 111.2 |
| C2-C5-C6 | 111.7 |
| C2-C5-C16 | 111.8 |
| C6-C5-C16 | 103.5 |
| C5-C6-C7 | 105.6 |
| C6-C7-C8 | 103.4 |
| C7-C8-C9 | 128.4 |
| C7-C8-C16 | 109.9 |
| C9-C8-C16 | 121.6 |